# Conformers (computed, isolated molecules, atoms numbered as in the SMILES, hydrogens last, machine-learned potential, ±0.1 kcal/mol)

## CC(C)(C)Oc1ccc2nc[nH]c2c1

conformer	shape	relative energy (kcal/mol)
1	C1-C2-O5-C6 -179°; C2-O5-C6-C7 92°	0.00
2	C1-C2-O5-C6 -64°; C2-O5-C6-C7 -179°	1.94
3	C1-C2-O5-C6 -179°; C2-O5-C6-C7 -1°	2.31

## CN(C)c1ccc(NC(=O)[C@H]2CCC[C@H](O)S2)cc1

conformer	shape	relative energy (kcal/mol)
1	C1-N2-C4-C5 19°; C6-C7-N8-C9 9°; C7-N8-C9-O10 -1°; N8-C9-C11-C12 -145°; C14-C15-O16-H37 -54°; C9 on C11 axial; O16 on C15 equatorial	0.00
2	C1-N2-C4-C5 20°; C6-C7-N8-C9 3°; C7-N8-C9-O10 -1°; N8-C9-C11-C12 -135°; C14-C15-O16-H37 -172°	2.32
3	C1-N2-C4-C5 -132°; C6-C7-N8-C9 8°; C7-N8-C9-O10 -1°; N8-C9-C11-C12 -136°; C14-C15-O16-H37 -172°	2.58
4	C1-N2-C4-C5 -162°; C6-C7-N8-C9 176°; C7-N8-C9-O10 0°; N8-C9-C11-C12 -85°; C14-C15-O16-H37 -174°	5.53
5	C1-N2-C4-C5 -164°; C6-C7-N8-C9 175°; C7-N8-C9-O10 -3°; N8-C9-C11-C12 169°; C14-C15-O16-H37 -176°	5.74

## CSc1nsnc1C(=O)C[C@H](O)c1ccnc(C=O)c1

conformer	shape	relative energy (kcal/mol)
1	C1-S2-C3-N4 0°; N6-C7-C8-O9 180°; C7-C8-C10-C11 124°; C8-C10-C11-O12 70°; C10-C11-O12-H27 -47°; hydrogen bond O12-H···O9 2.04 Å	0.00
2	C1-S2-C3-N4 -1°; N6-C7-C8-O9 -178°; C7-C8-C10-C11 -175°; C8-C10-C11-O12 -62°; C10-C11-O12-H27 65°; hydrogen bond O12-H···O9 2.09 Å	0.40
3	C1-S2-C3-N4 4°; N6-C7-C8-O9 171°; C7-C8-C10-C11 -55°; C8-C10-C11-O12 97°; C10-C11-O12-H27 -50°; hydrogen bond O12-H···N6 1.98 Å	1.69
4	C1-S2-C3-N4 2°; N6-C7-C8-O9 175°; C7-C8-C10-C11 -56°; C8-C10-C11-O12 95°; C10-C11-O12-H27 -50°; hydrogen bond O12-H···N6 1.95 Å	2.15
5	C1-S2-C3-N4 2°; N6-C7-C8-O9 175°; C7-C8-C10-C11 74°; C8-C10-C11-O12 -89°; C10-C11-O12-H27 38°; hydrogen bond O12-H···N6 1.95 Å	3.01